# Calculated reaction energies (gas phase, 298.15 K, ±2 kJ/mol)

reaction: heat of reaction (kJ/mol), ΔG (kJ/mol)
NCC(=O)CC=O + O ⇌ NCC(=O)CC(O)O: -39, 12
NCC(=O)CC=O + CO ⇌ COC(O)(CN)CC=O: -55, 1
NCC(=O)CON=O + C ⇌ CCON=O + NCC=O: 25, 17
NCC(=O)CON=O + NO ⇌ NCC(CON=O)=NO + O: -44, -35
NCC(=O)C[N+](=O)[O-] + ClCl ⇌ NCC(=O)C(Cl)[N+](=O)[O-] + Cl: -95, -90
NCC(=O)C[N+](=O)[O-] + O ⇌ NCC(O)(O)C[N+](=O)[O-]: -52, 0
NCCC(=O)CC=O + C#N ⇌ N#CC(O)CC(=O)CCN: -66, -19
NCCC(=O)CC=O + C ⇌ CCC=O + NCCC=O: 31, 21
NCCC(=O)CCN + O ⇌ NCCC(O)(O)CCN: -22, 26
NCCC(=O)CCN + CO ⇌ COC(O)(CCN)CCN: -30, 26
NCCC(=O)CN + [H][H] ⇌ NCCC(O)CN: -66, -24
NCCC(=O)CN + CO ⇌ COC(O)(CN)CCN: -46, 15